## Computed bond lengths and angles (gas phase, atoms numbered as in the SMILES, hydrogens last)

### CCO[C@@H]1C[C@H]2[C@@H](OC(=O)c3cncnn3)CCCS[C@@H]2C1

bond: length (Å)
- C1-C2: 1.509
- C2-O3: 1.413
- O3-C4: 1.418
- C4-C5: 1.525
- C5-C6: 1.531
- C6-C7: 1.517
- C7-O8: 1.455
- O8-C9: 1.323
- C9=O10: 1.208
- C9-C11: 1.499
- C11:C12: 1.398
- C12:N13: 1.322
- N13:C14: 1.339
- C14:N15: 1.330
- N15:N16: 1.331
- C7-C17: 1.519
- C17-C18: 1.529
- C18-C19: 1.528
- C19-S20: 1.816
- S20-C21: 1.807
- C21-C22: 1.548
- C22-C4: 1.526
- C21-C6: 1.541
- N16:C11: 1.327

angle: value (degrees)
- C1-C2-O3: 108.0
- C2-O3-C4: 113.5
- O3-C4-C5: 111.6
- O3-C4-C22: 107.5
- C5-C4-C22: 103.3
- C4-C5-C6: 103.1
- C5-C6-C7: 113.0
- C5-C6-C21: 103.7
- C7-C6-C21: 114.7
- C6-C7-O8: 106.2
- C6-C7-C17: 116.4
- O8-C7-C17: 108.9
- C7-O8-C9: 116.7
- O8-C9-O10: 126.1

### COc1nnn(/C=N\O)n1

bond: length (Å)
- C1-O2: 1.435
- O2-C3: 1.317
- C3:N4: 1.351
- N4:N5: 1.310
- N5:N6: 1.321
- N6-C7: 1.409
- C7=N8: 1.275
- N8-O9: 1.365
- N6:N10: 1.338
- N10:C3: 1.326

angle: value (degrees)
- C1-O2-C3: 114.8
- O2-C3-N4: 125.4
- O2-C3-N10: 121.5
- N4-C3-N10: 113.1
- C3-N4-N5: 105.9
- N4-N5-N6: 106.3
- N5-N6-C7: 121.3
- N5-N6-N10: 114.0
- C7-N6-N10: 124.7
- N6-C7-N8: 127.7
- C7-N8-O9: 119.8
- N6-N10-C3: 100.7

### N#Cc1ccc(C[C@@H](N=O)C(F)F)cc1

bond: length (Å)
- N1#C2: 1.158
- C2-C3: 1.434
- C3:C4: 1.396
- C4:C5: 1.386
- C5:C6: 1.395
- C6-C7: 1.504
- C7-C8: 1.532
- C8-N9: 1.491
- N9=O10: 1.204
- C8-C11: 1.511
- C11-F12: 1.356
- C11-F13: 1.354
- C6:C14: 1.393
- C14:C15: 1.388
- C15:C3: 1.395

angle: value (degrees)
- N1-C2-C3: 179.8
- C2-C3-C4: 119.9
- C2-C3-C15: 119.9
- C4-C3-C15: 120.2
- C3-C4-C5: 119.6
- C4-C5-C6: 120.8
- C5-C6-C7: 120.0
- C5-C6-C14: 119.0
- C7-C6-C14: 120.9
- C6-C7-C8: 112.2
- C7-C8-N9: 106.9
- C7-C8-C11: 111.2
- N9-C8-C11: 106.6
- C8-N9-O10: 113.3

### NCC/N=C/CBr

bond: length (Å)
- N1-C2: 1.459
- C2-C3: 1.519
- C3-N4: 1.453
- N4=C5: 1.268
- C5-C6: 1.488
- C6-Br7: 1.953

angle: value (degrees)
- N1-C2-C3: 109.5
- C2-C3-N4: 108.9
- C3-N4-C5: 117.0
- N4-C5-C6: 120.0
- C5-C6-Br7: 108.5